# Computed bonds broken and formed (isolated molecules, 298.15 K, bond dissociation enthalpies in kcal/mol, from a machine-learned potential, ±0.5 kcal/mol)

COc1ccc(C#N)nc1 + Br -> COc1ccc(Br)nc1 + C#N
Broken: C-C in COc1ccc(C#N)nc1 127.8, Br-H in Br 87.2
Formed: C-Br in COc1ccc(Br)nc1 78.1, C-H in C#N 126.3
ΔH = 215.0 - 204.4 = 10.6 kcal/mol

O=C(C=CC(O)Cl)OC(F)(F)F + Cl -> O=C(C=CC(O)(Cl)Cl)OC(F)(F)F + [H][H]
Broken: C-H in O=C(C=CC(O)Cl)OC(F)(F)F 72.9, Cl-H in Cl 103.0
Formed: C-Cl in O=C(C=CC(O)(Cl)Cl)OC(F)(F)F 55.6, H-H in [H][H] 104.1
ΔH = 175.9 - 159.7 = 16.2 kcal/mol